## Reaction enthalpies from bond strengths (calculated, isolated molecules, 298.15 K, bond dissociation enthalpies in kJ/mol, ±2 kJ/mol)

COC(=O)C(N)C(=O)OCBr + water, O → NC(C(=O)O)C(=O)OCBr + methanol, CO: ΔH 19.5 kJ/mol
  broken: C-O in COC(=O)C(N)C(=O)OCBr 425.1, O-H in water, O 496.4
  formed: C-O in NC(C(=O)O)C(=O)OCBr 463.9, O-H in methanol, CO 438.1

CC(C)CCC(C)C(C)(C)C + methane, C → CC(C)C(C)(C)C + CCC(C)C: ΔH 7.5 kJ/mol
  broken: C-C in CC(C)CCC(C)C(C)(C)C 355.3, C-H in methane, C 438.0
  formed: C-C in CC(C)C(C)(C)C 362.4, C-H in CCC(C)C 423.4

CS(=O)(=O)CC(CO)c1ccncc1 + chloromethane, CCl → CC(CO)CS(C)(=O)=O + Clc1ccncc1: ΔH -0.6 kJ/mol
  broken: C-C in CS(=O)(=O)CC(CO)c1ccncc1 416.9, C-Cl in chloromethane, CCl 349.7
  formed: C-C in CC(CO)CS(C)(=O)=O 365.6, C-Cl in Clc1ccncc1 401.6

O=C(NC1CS1)c1ccccc1 + hydrogen chloride, Cl → ClC1CS1 + carbamoylbenzene, NC(=O)c1ccccc1: ΔH 20.1 kJ/mol
  broken: C-N in O=C(NC1CS1)c1ccccc1 399.4, Cl-H in hydrogen chloride, Cl 431.1
  formed: C-Cl in ClC1CS1 348.5, N-H in carbamoylbenzene, NC(=O)c1ccccc1 461.9

CC(C)(C)c1csc(C(N)=O)n1 + chlorine, ClCl → CC(C)(CCl)c1csc(C(N)=O)n1 + hydrogen chloride, Cl: ΔH -119.9 kJ/mol
  broken: C-H in CC(C)(C)c1csc(C(N)=O)n1 430.1, Cl-Cl in chlorine, ClCl 242.0
  formed: C-Cl in CC(C)(CCl)c1csc(C(N)=O)n1 360.9, H-Cl in hydrogen chloride, Cl 431.1

CN(CBr)C(=O)Cc1ccccc1 + hydrogen, [H][H] → O=CCc1ccccc1 + CNCBr: ΔH 35.0 kJ/mol
  broken: C-N in CN(CBr)C(=O)Cc1ccccc1 391.3, H-H in hydrogen, [H][H] 435.4
  formed: C-H in O=CCc1ccccc1 374.2, N-H in CNCBr 417.5

NC(=O)Cc1ccc([N+](=O)[O-])cc1 + chloromethane, CCl → Cc1ccc([N+](=O)[O-])cc1 + NC(=O)CCl: ΔH -4.8 kJ/mol
  broken: C-C in NC(=O)Cc1ccc([N+](=O)[O-])cc1 418.1, C-Cl in chloromethane, CCl 349.7
  formed: C-C in Cc1ccc([N+](=O)[O-])cc1 436.9, C-Cl in NC(=O)CCl 335.7